# Enthalpies of isomers, calculated (isolated molecules, 298.15 K)

## C15H25NO5S (±1.3 kJ/mol)

isomer: ΔH relative to the lowest isomer listed (kJ/mol)
- CO[C@@H](O[C@@H]1C[C@H](C(=O)OC(C)=O)SCN1)[C@@H]1CCC[C@H]1C: 16.8
- CO[C@@H](O[C@H]1C[C@@H](C(=O)OC(C)=O)SCN1)[C@@H]1CCC[C@@H]1C: 13.2
- CO[C@@H](O[C@@H]1C[C@H](C(=O)OC(C)=O)SCN1)[C@H]1CCC[C@@H]1C: 16.6
- CO[C@@H](O[C@H]1C[C@@H](C(=O)OC(C)=O)SCN1)[C@@H]1CCC[C@H]1C: 0.0

## C14H16O3 (±1.1 kJ/mol)

- C=C[C@@H](OC/C=C\[C@@H]1CO1)Oc1ccccc1: 2.5
- C=C[C@@H](OC/C=C\[C@H]1CO1)Oc1ccccc1: 0.7
- C=C[C@@H](OC/C=C/[C@@H]1CO1)Oc1ccccc1: 0.0
- C=C[C@@H](OC/C=C/[C@H]1CO1)Oc1ccccc1: 1.2

## C13H15FO2 (±1.1 kJ/mol)

- C=C(COC)CO/C=C\c1ccc(F)cc1: 0.0
- C=C(COC)CO/C=C/c1ccc(F)cc1: 5.8

## C15H18O (±1.1 kJ/mol)

- COc1ccc([C@@H]2C[C@@H]2/C=C\C2CC2)cc1: 1.8
- COc1ccc([C@@H]2C[C@@H]2/C=C/C2CC2)cc1: 0.0
- COc1ccc([C@@H]2C[C@H]2/C=C\C2CC2)cc1: 0.0
- COc1ccc([C@@H]2C[C@H]2/C=C/C2CC2)cc1: 1.7

## C4H7FN4O2S (±2 kJ/mol)

- C[C@@](S)(NN)Oc1onnc1F: 263.1
- CS(=O)(=O)[C@@H](N)c1nnc(F)[nH]1: 0.0

## C14H13ClN4O2 (±4 kJ/mol)

- Cc1ccc(Oc2nnon2)c2ccc(Cl)c(N(C)C)c12: 410.4
- CNC(=O)c1c(Cl)cccc1CC(=O)c1cc(N)ncn1: 0.0

## C15H10F2N4O (±4 kJ/mol)

- ONc1ccccc1C#Cn1nnc2cc(C(F)F)ccc21: 52.3
- C#Cc1cc2n[nH]nc2c2cc(C/C=N/O)cc(C(F)F)c12: 0.0

## C7H11NO2 (±0.8 kJ/mol)

- C1C[C@@H]2CCO[C@@]23N[C@H]3O1: 0.0
- C1C[C@@H]2CCO[C@]23N[C@@H]3O1: 23.7